**Computed electron affinities of radicals (gas phase, 298.15 K, from a machine-learned potential, ±1.9 kJ/mol)**

radical,anion,electron affinity (kJ/mol)
[C]#CCC=NCF,[C-]#CCC=NCF,305.5
CCN=C[CH]C(N)=O,CCN=C[CH-]C(N)=O,207.6
CCN=CCC([NH])=O,CCN=CCC([NH-])=O,294.2